Conformers, computed (isolated molecules, atoms numbered as in the SMILES, hydrogens last, ±0.004 eV)

**C[Si](C)(C)[C@@H]1C[C@@H]2C[C@@H](F)C[C@]2(N[C@H]2COCSC2)N1**

conformer	shape	energy above the lowest (eV)
1	C1-Si2-C5-C6 -174°; C11-C12-N13-C14 -72°; C12-N13-C14-C15 144°; N13 on C14 equatorial	0.000
2	C1-Si2-C5-C6 -175°; C11-C12-N13-C14 -91°; C12-N13-C14-C15 69°; N13 on C14 equatorial	0.059
3	C1-Si2-C5-C6 -70°; C11-C12-N13-C14 -40°; C12-N13-C14-C15 180°; N13 on C14 equatorial	0.070
4	C1-Si2-C5-C6 54°; C11-C12-N13-C14 59°; C12-N13-C14-C15 115°; N13 on C14 equatorial	0.082
5	C1-Si2-C5-C6 65°; C11-C12-N13-C14 -161°; C12-N13-C14-C15 156°; N13 on C14 equatorial	0.085

**C[Si](C)(C)[C@@H]1C[C@@H]2C[C@H](F)C[C@]2(N[C@@H]2COCSC2)N1**

conformer	shape	energy above the lowest (eV)
1	C1-Si2-C5-C6 -171°; C11-C12-N13-C14 -176°; C12-N13-C14-C15 -157°; N13 on C14 axial	0.000
2	C1-Si2-C5-C6 168°; C11-C12-N13-C14 -74°; C12-N13-C14-C15 -103°; N13 on C14 equatorial	0.036
3	C1-Si2-C5-C6 49°; C11-C12-N13-C14 -84°; C12-N13-C14-C15 -172°; N13 on C14 equatorial	0.060
4	C1-Si2-C5-C6 -73°; C11-C12-N13-C14 172°; C12-N13-C14-C15 -142°; N13 on C14 equatorial	0.061
5	C1-Si2-C5-C6 171°; C11-C12-N13-C14 -160°; C12-N13-C14-C15 -86°; N13 on C14 equatorial	0.085

**C=CN1CCN(S(C)(=O)=O)CC1**

conformer	shape	energy above the lowest (eV)
1	C1-C2-N3-C4 142°; C5-N6-S7-C8 70°	0.000
2	C1-C2-N3-C4 11°; C5-N6-S7-C8 70°	0.049
3	C1-C2-N3-C4 -8°; C5-N6-S7-C8 -85°	0.066
4	C1-C2-N3-C4 142°; C5-N6-S7-C8 -84°	0.069
5	C1-C2-N3-C4 -147°; C5-N6-S7-C8 -144°	0.132